Reaction energies (calculated, gas phase, 298.15 K, from a machine-learned potential, ±3 kJ/mol):

reaction: heat of reaction (kJ/mol)
- CC(C)(C)C(CCCO)N=O + ClCl = CC(C)(C)C(N=O)C(Cl)CCO + Cl: -105
- CC(C)(C)C(CCCO)N=O + ClCl = CC(C)(CCl)C(CCCO)N=O + Cl: -118
- CC(C)(C)C(CCCO)N=O + C = CCCC(N=O)C(C)(C)C + CO: 25
- CC(C)(C)C(CCCO)N=O + C = CC(C)C + CC(CCCO)N=O: 16
- CC(C)(C)C(CCCO)N=O = CC(C)(C)C(CCC=O)N=O + [H][H]: 67
- CC(C)(C)C(CCCO)N=O = C=CCC(N=O)C(C)(C)C + O: 38